Effects of one substituent, calculated (isolated molecules, 298.15 K, ±2 kJ/mol)

Bond dissociation enthalpy

substituent	molecule	product	bond dissociation enthalpy (kJ/mol)
dimethylamino	CSC(N)C(=O)OCN(C)C	CSC([NH])C(=O)OCN(C)C + [H]	424.3
tert-butyl	CSC(N)C(=O)OCC(C)(C)C	CSC([NH])C(=O)OCC(C)(C)C + [H]	424.5
chloro	CSC(N)C(=O)OCCl	CSC([NH])C(=O)OCCl + [H]	425.9
methoxycarbonyl	COC(=O)COC(=O)C(N)SC	COC(=O)COC(=O)C([NH])SC + [H]	427.9
isopropyl	CSC(N)C(=O)OCC(C)C	CSC([NH])C(=O)OCC(C)C + [H]	435.1

substituent	molecule	product	bond dissociation enthalpy (kJ/mol)
cyanomethyl	N#CCc1ccco1 (2-cyanomethylfuran)	N#CCc1[c]cco1 + [H]	499.9
cyclobutyl	c1coc(C2CCC2)c1 (2-cyclobutylfuran)	[c]1ccoc1C1CCC1 + [H]	501.4
chloro	Clc1ccco1 (2-chlorofuran)	Clc1[c]cco1 + [H]	507.4
phenoxy	c1ccc(Oc2ccco2)cc1 (2-phenoxyfuran)	[c]1ccoc1Oc1ccccc1 + [H]	507.7
dimethoxyphosphoryloxy	COP(=O)(OC)Oc1ccco1 (2-dimethoxyphosphoryloxyfuran)	COP(=O)(OC)Oc1[c]cco1 + [H]	512.0

Deprotonation enthalpy

substituent	molecule	product	deprotonation enthalpy (kJ/mol)
fluoro	CC(=O)CNC(=O)NCF	CC(=O)[CH-]NC(=O)NCF	1443.0
benzyl	CC(=O)CNC(=O)NCCc1ccccc1	CC(=O)[CH-]NC(=O)NCCc1ccccc1	1454.4
H	CNC(=O)NCC(C)=O	CNC(=O)N[CH-]C(C)=O	1462.4
dimethylamino	CC(=O)CNC(=O)NCN(C)C	CC(=O)[CH-]NC(=O)NCN(C)C	1466.9
isopropyl	CC(=O)CNC(=O)NCC(C)C	CC(=O)[CH-]NC(=O)NCC(C)C	1489.6